# Electron affinities of radicals (computed, gas phase, 298.15 K, from a machine-learned potential, ±0.5 kcal/mol)

radical	anion	electron affinity (kcal/mol)
CC1CN([NH])CCO1	CC1CN([NH-])CCO1	6.9
CC1C[N]CCO1	CC1C[N-]CCO1	21.0
CC1CN(C[NH])CCO1	CC1CN(C[NH-])CCO1	26.9
CC1CN([S])CCO1	CC1CN([S-])CCO1	33.9
CC1CN(C([O])=O)CCO1	CC1CN(C(=O)[O-])CCO1	80.1